Calculated reaction enthalpies from bond strengths (isolated molecules, 298.15 K, bond dissociation enthalpies in kcal/mol, ±0.5 kcal/mol):

C#Cc1cccc(CCC(=O)OC)c1 + S -> C#Cc1cccc(CCS)c1 + COC=O; broken C-C in C#Cc1cccc(CCC(=O)OC)c1 94.7, S-H in S 90.9; formed C-S in C#Cc1cccc(CCS)c1 75.7, C-H in COC=O 99.4; ΔH 185.6 - 175.1 = 10.5 kcal/mol

CC#CC=NC + ClCl -> CC#CC=NCCl + Cl; broken C-H in CC#CC=NC 84.2, Cl-Cl in ClCl 57.8; formed C-Cl in CC#CC=NCCl 66.7, H-Cl in Cl 103.0; ΔH 142.0 - 169.7 = -27.7 kcal/mol